Isomers (calculated, gas phase, 298.15 K)

C15H15FO (±0.7 kcal/mol):

isomer: ΔH relative to the lowest isomer listed (kcal/mol)
Fc1ccc([C@@H]2CC[C@H](c3ccco3)C2)cc1: 11.7
Fc1ccc(COCCc2ccccc2)cc1: 8.6
COc1ccc(CCc2ccc(F)cc2)cc1: 6.7
OCC[C@@H](c1ccccc1)c1ccc(F)cc1: 2.0
OC[C@@H](Cc1ccc(F)cc1)c1ccccc1: 0.0

C14H24F3NO (±0.3 kcal/mol):

CN[C@@H]1CC[C@@H]2O[C@@H](C(C)C)C[C@@H](C(F)(F)F)[C@H]2C1: 4.9
CN[C@@H]1CC[C@@H]2O[C@@H](C(C)C)C[C@H](C(F)(F)F)[C@@H]2C1: 0.8
CN[C@@H]1CC[C@H]2O[C@@H](C(C)C)C[C@H](C(F)(F)F)[C@@H]2C1: 0.0
CN[C@@H]1CC[C@@H]2O[C@@H](C(C)C)C[C@H](C(F)(F)F)[C@H]2C1: 0.0